**Calculated reaction energies (isolated molecules, 298.15 K, ±0.8 kcal/mol)**

reaction: type, heat of reaction (kcal/mol), ΔG (kcal/mol)
O=C(O)CNc1cccc([N+](=O)[O-])c1 + ClCl (chlorine) ⇌ O=C(O)C(Cl)Nc1cccc([N+](=O)[O-])c1 + Cl (hydrogen chloride): chlorination of a saturated carbon, -28.8, -27.9
O=C(O)CNc1cccc([N+](=O)[O-])c1 + C (methane) ⇌ CCNc1cccc([N+](=O)[O-])c1 + O=CO (formic acid): exchange of groups with methane, 8.5, 6.4
O=C(O)CNc1cccc([N+](=O)[O-])c1 + 3 [H][H] (hydrogen) ⇌ Nc1cccc(NCC(=O)O)c1 + 2 O (water): reduction of the nitro group with hydrogen, -108.7, -105.5
O=C(O)CNc1cccc([N+](=O)[O-])c1 + O[N+](=O)[O-] (nitric acid) ⇌ O=C(O)CNc1ccc([N+](=O)[O-])c([N+](=O)[O-])c1 + O (water): nitration of the aromatic ring with nitric acid, -20.6, -19.1
O=C(O)CNc1cccc([N+](=O)[O-])c1 ⇌ CNc1cccc([N+](=O)[O-])c1 + O=C=O (carbon dioxide): loss of carbon dioxide, -6.1, -16.8
O=C(O)CNc1cccc([N+](=O)[O-])c1 + CN (methylamine) ⇌ CNC(=O)CNc1cccc([N+](=O)[O-])c1 + O (water): condensation of the acid with methylamine, -7.9, -6.8
O=C(O)CNc1cccc([N+](=O)[O-])c1 + CO (methanol) ⇌ COC(=O)CNc1cccc([N+](=O)[O-])c1 + O (water): esterification with methanol, -5.4, -4.1
O=C(O)CNc1cccc([N+](=O)[O-])c1 + ClCl (chlorine) ⇌ O=C(O)CNc1cccc([N+](=O)[O-])c1Cl + Cl (hydrogen chloride): chlorination of the aromatic ring, -22.6, -22.0
O=C(O)c1cccc(NCBr)c1 + O[N+](=O)[O-] (nitric acid) ⇌ O=C(O)c1cc(NCBr)ccc1[N+](=O)[O-] + O (water): nitration of the aromatic ring with nitric acid, -23.2, -21.5
O=C(O)c1cccc(NCBr)c1 + ClCl (chlorine) ⇌ O=C(O)c1cccc(NCBr)c1Cl + Cl (hydrogen chloride): chlorination of the aromatic ring, -24.5, -23.8
O=C(O)c1cccc(NCBr)c1 + C (methane) ⇌ Cc1cccc(NCBr)c1 + O=CO (formic acid): exchange of groups with methane, 9.8, 6.8
O=C(O)c1cccc(NCBr)c1 + ClCl (chlorine) ⇌ O=C(O)c1cccc(NC(Cl)Br)c1 + Cl (hydrogen chloride): chlorination of a saturated carbon, -24.6, -24.0
O=C(O)c1cccc(NCBr)c1 + CN (methylamine) ⇌ CNC(=O)c1cccc(NCBr)c1 + O (water): condensation of the acid with methylamine, -6.2, -5.5
O=C(O)c1cccc(NCBr)c1 + ClCl (chlorine) ⇌ O=C(O)c1cc(NCBr)ccc1Cl + Cl (hydrogen chloride): chlorination of the aromatic ring, -23.2, -22.6
O=C(O)c1cccc(NCBr)c1 ⇌ BrCNc1ccccc1 + O=C=O (carbon dioxide): loss of carbon dioxide, -3.9, -14.9
O=C(O)c1cccc(NCBr)c1 + Cl (hydrogen chloride) ⇌ O=C(O)c1cccc(NCCl)c1 + Br (hydrogen bromide): exchange of bromine for chlorine, 2.6, 2.4
O=C(O)c1cccc(NCC(F)(F)F)c1 + O[N+](=O)[O-] (nitric acid) ⇌ O=C(O)c1cc(NCC(F)(F)F)ccc1[N+](=O)[O-] + O (water): nitration of the aromatic ring with nitric acid, -23.8, -22.2
O=C(O)c1cccc(NCC(F)(F)F)c1 + O[N+](=O)[O-] (nitric acid) ⇌ O=C(O)c1ccc([N+](=O)[O-])c(NCC(F)(F)F)c1 + O (water): nitration of the aromatic ring with nitric acid, -30.4, -28.7
O=C(O)c1cccc(NCC(F)(F)F)c1 + CO (methanol) ⇌ COC(=O)c1cccc(NCC(F)(F)F)c1 + O (water): esterification with methanol, -5.1, -3.8
O=C(O)c1cccc(NCC(F)(F)F)c1 + CN (methylamine) ⇌ CNC(=O)c1cccc(NCC(F)(F)F)c1 + O (water): condensation of the acid with methylamine, -6.0, -5.5
O=C(O)c1cccc(NCC(F)(F)F)c1 + C (methane) ⇌ CCNc1cccc(C(=O)O)c1 + FC(F)F (fluoroform): exchange of groups with methane, 6.1, 3.9
O=C(O)c1cccc(NCC(F)(F)F)c1 + ClCl (chlorine) ⇌ O=C(O)c1cccc(NC(Cl)C(F)(F)F)c1 + Cl (hydrogen chloride): chlorination of a saturated carbon, -28.8, -28.1
O=C(O)c1cccc(NCC(F)(F)F)c1 + ClCl (chlorine) ⇌ O=C(O)c1cc(Cl)cc(NCC(F)(F)F)c1 + Cl (hydrogen chloride): chlorination of the aromatic ring, -28.9, -28.4
O=C(O)c1cccc(NCC(F)(F)F)c1 + ClCl (chlorine) ⇌ O=C(O)c1ccc(Cl)c(NCC(F)(F)F)c1 + Cl (hydrogen chloride): chlorination of the aromatic ring, -30.3, -29.9
O=C(O)c1cccc(NCCc2ccccc2)c1 + C (methane) ⇌ CCc1ccccc1 (ethylbenzene) + CNc1cccc(C(=O)O)c1: exchange of groups with methane, 6.2, 2.5
O=C(O)c1cccc(NCCc2ccccc2)c1 + ClCl (chlorine) ⇌ O=C(O)c1cccc(NCCc2ccccc2Cl)c1 + Cl (hydrogen chloride): chlorination of the aromatic ring, -29.8, -28.9
O=C(O)c1cccc(NCCc2ccccc2)c1 + ClCl (chlorine) ⇌ O=C(O)c1cccc(NCCc2ccc(Cl)cc2)c1 + Cl (hydrogen chloride): chlorination of the aromatic ring, -29.0, -28.4
O=C(O)c1cccc(NCCc2ccccc2)c1 + ClCl (chlorine) ⇌ O=C(O)c1cccc(NCC(Cl)c2ccccc2)c1 + Cl (hydrogen chloride): chlorination of a saturated carbon, -29.6, -28.9
O=C(O)c1cccc(NCCc2ccccc2)c1 + O[N+](=O)[O-] (nitric acid) ⇌ O=C(O)c1cccc(NCCc2ccccc2[N+](=O)[O-])c1 + O (water): nitration of the aromatic ring with nitric acid, -28.4, -26.3
O=C(O)c1cccc(NCCc2ccccc2)c1 + C (methane) ⇌ CCNc1cccc(C(=O)O)c1 + Cc1ccccc1 (toluene): exchange of groups with methane, 4.3, 0.2
O=C(O)c1cccc(NCCc2ccccc2)c1 ⇌ c1ccc(CCNc2ccccc2)cc1 + O=C=O (carbon dioxide): loss of carbon dioxide, -3.2, -14.3
O=C(O)c1cccc(NCCc2ccccc2)c1 + O[N+](=O)[O-] (nitric acid) ⇌ O=C(O)c1cccc(NCCc2ccccc2)c1[N+](=O)[O-] + O (water): nitration of the aromatic ring with nitric acid, -24.3, -22.0
O=C(O)c1cccc(NCO)c1 + ClCl (chlorine) ⇌ O=C(O)c1cc(NCO)ccc1Cl + Cl (hydrogen chloride): chlorination of the aromatic ring, -23.5, -22.8
O=C(O)c1cccc(NCO)c1 + C (methane) ⇌ Cc1cccc(NCO)c1 + O=CO (formic acid): exchange of groups with methane, 9.9, 7.2
O=C(O)c1cccc(NCO)c1 + O[N+](=O)[O-] (nitric acid) ⇌ O=C(O)c1cccc(NCO)c1[N+](=O)[O-] + O (water): nitration of the aromatic ring with nitric acid, -24.1, -22.1
O=C(O)c1cccc(NCO)c1 + O[N+](=O)[O-] (nitric acid) ⇌ O=C(O)c1ccc([N+](=O)[O-])c(NCO)c1 + O (water): nitration of the aromatic ring with nitric acid, -30.7, -29.0
O=C(O)c1cccc(NCO)c1 ⇌ OCNc1ccccc1 + O=C=O (carbon dioxide): loss of carbon dioxide, -3.9, -14.7
O=C(O)c1cccc(NCO)c1 + ClCl (chlorine) ⇌ O=C(O)c1ccc(Cl)c(NCO)c1 + Cl (hydrogen chloride): chlorination of the aromatic ring, -30.4, -29.7
O=C(O)c1cccc(NCO)c1 + ClCl (chlorine) ⇌ O=C(O)c1cccc(NC(O)Cl)c1 + Cl (hydrogen chloride): chlorination of a saturated carbon, -32.8, -32.0
O=C(O)c1cccc(NCO)c1 + CO (methanol) ⇌ COC(=O)c1cccc(NCO)c1 + O (water): esterification with methanol, -5.1, -3.8
O=C(O)c1cccc(NCS)c1 ⇌ SCNc1ccccc1 + O=C=O (carbon dioxide): loss of carbon dioxide, -3.6, -14.4
O=C(O)c1cccc(NCS)c1 + O[N+](=O)[O-] (nitric acid) ⇌ O=C(O)c1ccc([N+](=O)[O-])c(NCS)c1 + O (water): nitration of the aromatic ring with nitric acid, -29.6, -28.1
O=C(O)c1cccc(NCS)c1 + ClCl (chlorine) ⇌ O=C(O)c1cc(Cl)cc(NCS)c1 + Cl (hydrogen chloride): chlorination of the aromatic ring, -28.9, -28.3
O=C(O)c1cccc(NCS)c1 + CN (methylamine) ⇌ CNC(=O)c1cccc(NCS)c1 + O (water): condensation of the acid with methylamine, -4.4, -4.1
O=C(O)c1cccc(NCS)c1 + CO (methanol) ⇌ COC(=O)c1cccc(NCS)c1 + O (water): esterification with methanol, -5.0, -3.7
O=C(O)c1cccc(NCS)c1 + ClCl (chlorine) ⇌ O=C(O)c1cccc(NC(S)Cl)c1 + Cl (hydrogen chloride): chlorination of a saturated carbon, -29.0, -28.3
O=C(O)c1cccc(NCS)c1 + O[N+](=O)[O-] (nitric acid) ⇌ O=C(O)c1cccc(NCS)c1[N+](=O)[O-] + O (water): nitration of the aromatic ring with nitric acid, -22.9, -21.1
O=C(O)c1cccc(NCS)c1 + C (methane) ⇌ Cc1cccc(NCS)c1 + O=CO (formic acid): exchange of groups with methane, 10.2, 7.4